Bond dissociation enthalpies, calculated (gas phase, 298.15 K, some bonds left out, ±0.5 kcal/mol)

COC(O)CCF

| bond | radicals formed | bond dissociation enthalpy (kcal/mol) |
| --- | --- | --- |
| C-O | [CH3] + [O]C(O)CCF | 84.3 |
| C-O | C[O] + O[CH]CCF | 90.3 |
| C-O | CO[CH]CCF + [OH] | 99.8 |
| C-C | CO[CH]O + [CH2]CF | 91.0 |
| C-C | [CH2]C(O)OC + [CH2]F | 94.1 |
| C-F | [CH2]CC(O)OC + [F] | 113.5 |
| C-H | [CH2]OC(O)CCF + [H] | 97.2 |
| C-H | CO[C](O)CCF + [H] | 97.4 |
| O-H | COC([O])CCF + [H] | 106.4 |
| C-H | COC(O)[CH]CF + [H] | 102.1 |
| C-H | COC(O)C[CH]F + [H] | 100.6 |

OCCOCCl

| bond | radicals formed | bond dissociation enthalpy (kcal/mol) |
| --- | --- | --- |
| C-O | [OH] + [CH2]COCCl | 95.9 |
| C-C | [CH2]O + [CH2]OCCl | 86.8 |
| C-O | [CH2]CO + [O]CCl | 87.5 |
| C-O | [O]CCO + [CH2]Cl | 86.7 |
| C-Cl | [CH2]OCCO + [Cl] | 83.4 |
| O-H | [O]CCOCCl + [H] | 107.1 |
| C-H | O[CH]COCCl + [H] | 95.2 |
| C-H | OC[CH]OCCl + [H] | 97.9 |
| C-H | OCCO[CH]Cl + [H] | 96.9 |

C#CC1CS1

| bond | radicals formed | bond dissociation enthalpy (kcal/mol) |
| --- | --- | --- |
| C-C | [C]#C + [CH]1CS1 | 125.1 |
| C-H | [C]#CC1CS1 + [H] | 132.3 |
| C-H | C#C[C]1CS1 + [H] | 93.4 |
| C-H | C#CC1[CH]S1 + [H] | 101.0 |

N#CC1=CCCC1CO

| bond | radicals formed | bond dissociation enthalpy (kcal/mol) |
| --- | --- | --- |
| C-C | [C]#N + OCC1[C]=CCC1 | 136.7 |
| C-C | N#CC1=CCC[CH]1 + [CH2]O | 73.6 |
| C-O | [CH2]C1CCC=C1C#N + [OH] | 95.6 |
| C-H | N#CC1=[C]CCC1CO + [H] | 114.8 |
| C-H | N#CC1=C[CH]CC1CO + [H] | 81.7 |
| C-H | N#CC1=CC[CH]C1CO + [H] | 97.9 |
| C-H | N#CC1=CCC[C]1CO + [H] | 86.0 |
| C-H | N#CC1=CCCC1[CH]O + [H] | 96.0 |
| O-H | N#CC1=CCCC1C[O] + [H] | 105.6 |

C#CCCCCCCN

| bond | radicals formed | bond dissociation enthalpy (kcal/mol) |
| --- | --- | --- |
| C-C | [C]#C + [CH2]CCCCCN | 125.7 |
| C-C | C#C[CH2] + [CH2]CCCCN | 78.7 |
| C-C | C#CC[CH2] + [CH2]CCCN | 90.2 |
| C-C | C#CCC[CH2] + [CH2]CCN | 89.0 |
| C-C | C#CCCC[CH2] + [CH2]CN | 89.1 |
| C-C | C#CCCCC[CH2] + [CH2]N | 81.8 |
| C-N | C#CCCCCC[CH2] + [NH2] | 85.4 |
| C-H | [C]#CCCCCCCN + [H] | 133.1 |
| C-H | C#C[CH]CCCCCN + [H] | 88.4 |
| C-H | C#CC[CH]CCCCN + [H] | 99.4 |
| C-H | C#CCC[CH]CCCN + [H] | 98.4 |
| C-H | C#CCCC[CH]CCN + [H] | 97.8 |
| C-H | C#CCCCC[CH]CN + [H] | 99.1 |
| C-H | C#CCCCCC[CH]N + [H] | 92.1 |
| N-H | C#CCCCCCC[NH] + [H] | 99.3 |

COC(=O)C(N)CN

| bond | radicals formed | bond dissociation enthalpy (kcal/mol) |
| --- | --- | --- |
| C-O | C[O] + NCC(N)[C]=O | 99.2 |
| C-C | CO[C]=O + N[CH]CN | 85.6 |
| C-N | COC(=O)[CH]CN + [NH2] | 81.5 |
| C-C | COC(=O)[CH]N + [CH2]N | 64.7 |
| C-N | [CH2]C(N)C(=O)OC + [NH2] | 87.4 |
| C-H | [CH2]OC(=O)C(N)CN + [H] | 99.6 |
| C-H | COC(=O)[C](N)CN + [H] | 79.3 |
| N-H | COC(=O)C([NH])CN + [H] | 100.9 |
| C-H | COC(=O)C(N)[CH]N + [H] | 91.2 |
| N-H | COC(=O)C(N)C[NH] + [H] | 100.5 |

CC(=CCC(=O)O)CO

| bond | radicals formed | bond dissociation enthalpy (kcal/mol) |
| --- | --- | --- |
| C-C | [CH3] + O=C(O)CC=[C]CO | 99.8 |
| C-C | [CH]=C(C)CO + [CH2]C(=O)O | 98.3 |
| C-C | [CH2]C=C(C)CO + O=[C]O | 78.4 |
| C-O | CC(=CC[C]=O)CO + [OH] | 109.9 |
| C-C | C[C]=CCC(=O)O + [CH2]O | 96.5 |
| C-O | [CH2]C(C)=CCC(=O)O + [OH] | 82.6 |
| C-H | [CH2]C(=CCC(=O)O)CO + [H] | 88.7 |
| C-H | CC(=[C]CC(=O)O)CO + [H] | 108.7 |
| C-H | CC(=C[CH]C(=O)O)CO + [H] | 81.7 |
| O-H | CC(=CCC([O])=O)CO + [H] | 110.0 |
| C-H | CC([CH]O)=CCC(=O)O + [H] | 81.1 |
| O-H | CC(=CCC(=O)O)C[O] + [H] | 106.9 |

CCc1cnccc1O

| bond | radicals formed | bond dissociation enthalpy (kcal/mol) |
| --- | --- | --- |
| C-C | [CH3] + [CH2]c1cnccc1O | 78.0 |
| C-C | [CH2]C + Oc1[c]cncc1 | 103.8 |
| C-O | CCc1[c]ccnc1 + [OH] | 112.5 |
| C-H | [CH2]Cc1cnccc1O + [H] | 100.7 |
| C-H | C[CH]c1cnccc1O + [H] | 88.2 |
| C-H | CCc1[c]nccc1O + [H] | 107.2 |
| C-H | CCc1cn[c]cc1O + [H] | 107.4 |
| C-H | CCc1cnc[c]c1O + [H] | 113.4 |
| O-H | CCc1cnccc1[O] + [H] | 91.9 |